# Electron affinities of radicals, computed (gas phase, 298.15 K, from a machine-learned potential, ±0.02 eV)

| radical | anion | electron affinity (eV) |
| --- | --- | --- |
| C=C[C](OC=N)S(C)=O | C=C[C-](OC=N)S(C)=O | 1.765 |
| [CH2]S(=O)C(C=C)OC=N | C=CC(OC=N)S([CH2-])=O | 1.932 |
| C=C[C](OC=N)C(C)=O | C=C[C-](OC=N)C(C)=O | 2.057 |
| C=C[C](OC=N)C(=O)O | C=C[C-](OC=N)C(=O)O | 2.137 |
| [CH2]C(=O)C(C=C)OC=N | C=CC(OC=N)C([CH2-])=O | 2.284 |
| C=CC(OC=N)C([O])=O | C=CC(OC=N)C(=O)[O-] | 3.893 |